Calculated tautomeric equilibria (isolated molecules, 298.15 K, ±0.5 kcal/mol):

tautomer A,tautomer B,ΔH (A to B) (kcal/mol),ΔG (A to B) (kcal/mol)
CC(C)(C)C1C=C(N)C(O)CC1,CC(C)(C)C1CCC(=O)C(N)C1,-8.4,-8.8
CC(C)(C)C1CCC(O)=C(N)C1,CC(C)(C)C1CCC(=O)C(N)C1,-5.3,-5.9
CC(C)(C)C1CC=C(O)C(N)C1,CC(C)(C)C1CCC(=O)C(N)C1,-7.9,-8.7
CC(C)(C)C1CCC(O)C(=N)C1,CC(C)(C)C1CCC(=O)C(N)C1,-7.1,-8.5
COC(O)=COC=[N+]([O-])O,COC(=O)COC[N+](=O)[O-],-38.1,-38.8
COC(O)=COC[N+](=O)[O-],COC(=O)COC[N+](=O)[O-],-26.1,-26.5
COC(=O)COC=[N+]([O-])O,COC(=O)COC[N+](=O)[O-],-14.4,-14.2
C=C(O)OC(O)(O)CC1CC1,CC(=O)OC(O)(O)CC1CC1,-26.6,-27.2
CC(C)(C)C1CC(=CO)C(=O)O1,CC(C)(C)C1CC(C=O)C(=O)O1,0.9,0.1
CC(C)(C)C1CC(C=O)=C(O)O1,CC(C)(C)C1CC(C=O)C(=O)O1,-7.5,-8.4
NCCn1nnc2c1N(CN=O)C(C(F)(F)F)C2,NCCn1nnc2c1N(C=NO)C(C(F)(F)F)C2,-20.0,-19.9
CC(=O)N=C1C=CC(=CO)C=C1,CC(=O)Nc1ccc(C=O)cc1,-31.3,-31.4
C=C(O)N=C1C=CC(C=O)C=C1,CC(=O)Nc1ccc(C=O)cc1,-52.6,-53.0
C=C(O)N=C1C=CC(=CO)C=C1,CC(=O)Nc1ccc(C=O)cc1,-47.6,-48.6
CC(=O)N=C1C=CC(C=O)C=C1,CC(=O)Nc1ccc(C=O)cc1,-36.5,-36.0